Bond strengths, calculated (gas phase, 298.15 K, some bonds left out, from a machine-learned potential, ±0.6 kcal/mol):

C=CC1CCCCC1CNc1cnoc1:

bond	radicals formed	bond dissociation enthalpy (kcal/mol)
C-N	[CH2]C1CCCCC1C=C + [NH]c1cnoc1	72.5
C-C	C=CC1[CH]CCCC1 + [CH2]Nc1cnoc1	82.3
C-H	C=C[C]1CCCCC1CNc1cnoc1 + [H]	85.5
N-H	C=CC1CCCCC1C[N]c1cnoc1 + [H]	85.7
C-H	C=CC1CCCCC1[CH]Nc1cnoc1 + [H]	92.8
C-H	C=CC1CCCC[C]1CNc1cnoc1 + [H]	98.2
C-H	C=CC1CCC[CH]C1CNc1cnoc1 + [H]	99.0
C-H	C=CC1C[CH]CCC1CNc1cnoc1 + [H]	99.1
C-H	C=CC1CC[CH]CC1CNc1cnoc1 + [H]	99.1
C-H	C=CC1[CH]CCCC1CNc1cnoc1 + [H]	99.5
C-C	[CH]=C + [CH]1CCCCC1CNc1cnoc1	100.3
C-N	C=CC1CCCCC1C[NH] + [c]1cnoc1	104.8
C-H	C=[C]C1CCCCC1CNc1cnoc1 + [H]	107.9
C-H	[CH]=CC1CCCCC1CNc1cnoc1 + [H]	111.1
C-H	C=CC1CCCCC1CNc1[c]onc1 + [H]	115.9
C-H	C=CC1CCCCC1CNc1[c]noc1 + [H]	117.0

ClCC=CCCl:

bond	radicals formed	bond dissociation enthalpy (kcal/mol)
C-Cl	[Cl] + [CH2]C=CCCl	68.9
C-H	Cl[CH]C=CCCl + [H]	83.8
C-C	[CH2]Cl + [CH]=CCCl	99.8
C-H	ClC[C]=CCCl + [H]	109.8

C=CC(OC=CC(N)=O)c1ccco1:

bond	radicals formed	bond dissociation enthalpy (kcal/mol)
C-O	C=C[CH]c1ccco1 + NC(=O)C=C[O]	38.4
C-H	C=C[C](OC=CC(N)=O)c1ccco1 + [H]	76.3
C-C	[CH]=C + NC(=O)C=CO[CH]c1ccco1	85.8
C-C	C=C[CH]OC=CC(N)=O + [c]1ccco1	94.2
C-N	C=CC(OC=C[C]=O)c1ccco1 + [NH2]	96.7
C-O	C=CC([O])c1ccco1 + [CH]=CC(N)=O	103.1
C-C	[CH]=COC(C=C)c1ccco1 + N[C]=O	103.5
C-H	C=CC(O[C]=CC(N)=O)c1ccco1 + [H]	108.5
C-H	C=[C]C(OC=CC(N)=O)c1ccco1 + [H]	109.6
N-H	C=CC(OC=CC([NH])=O)c1ccco1 + [H]	111.0
C-H	C=CC(OC=[C]C(N)=O)c1ccco1 + [H]	111.3
C-H	[CH]=CC(OC=CC(N)=O)c1ccco1 + [H]	111.7
C-H	C=CC(OC=CC(N)=O)c1c[c]co1 + [H]	120.0
C-H	C=CC(OC=CC(N)=O)c1cc[c]o1 + [H]	120.1
C-H	C=CC(OC=CC(N)=O)c1[c]cco1 + [H]	120.5

C=C(C=Cc1cccs1)C(=O)O:

bond	radicals formed	bond dissociation enthalpy (kcal/mol)
C-C	C=[C]C=Cc1cccs1 + O=[C]O	87.0
C-H	C=C([C]=Cc1cccs1)C(=O)O + [H]	103.2
C-H	C=C(C=[C]c1cccs1)C(=O)O + [H]	103.5
C-O	C=C([C]=O)C=Cc1cccs1 + [OH]	107.5
O-H	C=C(C=Cc1cccs1)C([O])=O + [H]	109.0
C-H	[CH]=C(C=Cc1cccs1)C(=O)O + [H]	112.7
C-H	C=C(C=Cc1c[c]cs1)C(=O)O + [H]	115.5
C-H	C=C(C=Cc1[c]ccs1)C(=O)O + [H]	115.9
C-C	C=[C]C(=O)O + [CH]=Cc1cccs1	117.2
C-H	C=C(C=Cc1cc[c]s1)C(=O)O + [H]	117.5
C-C	[CH]=CC(=C)C(=O)O + [c]1cccs1	123.9

CCC(N)P(C[N+](=O)[O-])c1ccns1:

bond	radicals formed	bond dissociation enthalpy (kcal/mol)
C-P	CC[CH]N + O=[N+]([O-])C[P]c1ccns1	65.8
C-P	CCC(N)[P]c1ccns1 + [CH2][N+](=O)[O-]	70.1
C-C	[CH2]C + N[CH]P(C[N+](=O)[O-])c1ccns1	78.8
C-N	CC[CH]P(C[N+](=O)[O-])c1ccns1 + [NH2]	82.1
C-H	CC[C](N)P(C[N+](=O)[O-])c1ccns1 + [H]	87.2
C-C	[CH3] + [CH2]C(N)P(C[N+](=O)[O-])c1ccns1	88.8
C-P	CCC(N)[P]C[N+](=O)[O-] + [c]1ccns1	94.1
C-H	C[CH]C(N)P(C[N+](=O)[O-])c1ccns1 + [H]	97.5
C-H	CCC(N)P([CH][N+](=O)[O-])c1ccns1 + [H]	98.7
N-H	CCC([NH])P(C[N+](=O)[O-])c1ccns1 + [H]	99.9
C-H	[CH2]CC(N)P(C[N+](=O)[O-])c1ccns1 + [H]	100.9
C-H	CCC(N)P(C[N+](=O)[O-])c1c[c]ns1 + [H]	111.2
C-H	CCC(N)P(C[N+](=O)[O-])c1[c]cns1 + [H]	116.3

C=Cc1cc2cccc(Cl)c2[nH]1:

bond	radicals formed	bond dissociation enthalpy (kcal/mol)
N-H	C=CC1=Cc2cccc(Cl)c2[N]1 + [H]	93.9
C-Cl	C=Cc1cc2ccc[c]c2[nH]1 + [Cl]	98.8
C-H	C=[C]c1cc2cccc(Cl)c2[nH]1 + [H]	103.8
C-H	[CH]=Cc1cc2cccc(Cl)c2[nH]1 + [H]	111.1
C-H	C=Cc1cc2c[c]cc(Cl)c2[nH]1 + [H]	113.2
C-H	C=Cc1cc2[c]ccc(Cl)c2[nH]1 + [H]	113.7
C-H	C=Cc1cc2cc[c]c(Cl)c2[nH]1 + [H]	114.7
C-H	C=Cc1[c]c2cccc(Cl)c2[nH]1 + [H]	120.1
C-C	[CH]=C + Clc1cccc2c[c][nH]c12	125.3